Conformers (computed, isolated molecules, atoms numbered as in the SMILES, hydrogens last, machine-learned potential, ±0.4 kJ/mol)

**OC[C@]12CCCC[C@@H]1N(/C=C\C1CCCCC1)CC2**

conformer: shape | relative energy (kJ/mol)
- 1: H20-O1-C2-C3 -42°; O1-C2-C3-C4 -178°; C8-N9-C10-C11 -175°; C10-C11-C12-C13 -107° | 0.00
- 2: H20-O1-C2-C3 -41°; O1-C2-C3-C4 -178°; C8-N9-C10-C11 -171°; C10-C11-C12-C13 -104° | 1.99
- 3: H20-O1-C2-C3 -81°; O1-C2-C3-C4 54°; C8-N9-C10-C11 177°; C10-C11-C12-C13 59°; C2 on C3 axial; C19 on C3 equatorial; N9 on C8 equatorial; C11 on C12 axial | 3.59
- 4: H20-O1-C2-C3 -178°; O1-C2-C3-C4 -63°; C8-N9-C10-C11 -179°; C10-C11-C12-C13 179° | 14.08
- 5: H20-O1-C2-C3 -173°; O1-C2-C3-C4 -60°; C8-N9-C10-C11 172°; C10-C11-C12-C13 9°; C2 on C3 axial; C19 on C3 equatorial; N9 on C8 equatorial; C11 on C12 equatorial | 20.16

**OC[C@]12CCCC[C@H]1N[C@H](OC(F)(F)F)OC2**

- 1: H18-O1-C2-C3 -179°; O1-C2-C3-C4 -62°; N9-C10-O11-C12 150°; C10-O11-C12-F13 60°; C2 on C3 axial; C17 on C3 equatorial; N9 on C8 axial; C2 on C3 equatorial; C4 on C3 axial; C7 on C8 equatorial; O11 on C10 axial | 0.00
- 2: H18-O1-C2-C3 53°; O1-C2-C3-C4 178°; N9-C10-O11-C12 144°; C10-O11-C12-F13 178°; C2 on C3 equatorial; C17 on C3 axial; N9 on C8 equatorial; C2 on C3 axial; C4 on C3 equatorial; C7 on C8 axial; O11 on C10 equatorial; hydrogen bond O1-H···O16 2.09 Å; hydrogen bond N9-H···O1 2.28 Å | 2.86
- 3: H18-O1-C2-C3 72°; O1-C2-C3-C4 170°; N9-C10-O11-C12 146°; C10-O11-C12-F13 59°; C2 on C3 axial; C17 on C3 equatorial; N9 on C8 axial; C2 on C3 equatorial; C4 on C3 axial; C7 on C8 equatorial; O11 on C10 axial | 3.36
- 4: H18-O1-C2-C3 -77°; O1-C2-C3-C4 69°; N9-C10-O11-C12 140°; C10-O11-C12-F13 55°; C2 on C3 equatorial; C17 on C3 axial; N9 on C8 equatorial; C2 on C3 axial; C4 on C3 equatorial; C7 on C8 axial; O11 on C10 equatorial | 9.50
- 5: H18-O1-C2-C3 -80°; O1-C2-C3-C4 55°; N9-C10-O11-C12 154°; C10-O11-C12-F13 -59°; C2 on C3 axial; C17 on C3 equatorial; N9 on C8 axial; C2 on C3 equatorial; C4 on C3 axial; C7 on C8 equatorial; O11 on C10 axial | 11.16

**OC[C@]12CCCC[C@@H]1N[C@H](OC(F)(F)F)OC2**

- 1: H18-O1-C2-C3 -162°; O1-C2-C3-C4 -55°; N9-C10-O11-C12 145°; C10-O11-C12-F13 55°; C2 on C3 axial; C17 on C3 equatorial; N9 on C8 equatorial; C2 on C3 axial; C4 on C3 equatorial; C7 on C8 equatorial; O11 on C10 equatorial | 0.00
- 2: H18-O1-C2-C3 -34°; O1-C2-C3-C4 -180°; N9-C10-O11-C12 144°; C10-O11-C12-F13 -66°; C2 on C3 axial; C17 on C3 equatorial; N9 on C8 equatorial; C2 on C3 axial; C4 on C3 equatorial; C7 on C8 equatorial; O11 on C10 equatorial; hydrogen bond O1-H···N9 2.03 Å | 5.42
- 3: H18-O1-C2-C3 178°; O1-C2-C3-C4 70°; N9-C10-O11-C12 138°; C10-O11-C12-F13 -64°; C2 on C3 axial; C17 on C3 equatorial; N9 on C8 equatorial; C2 on C3 axial; C4 on C3 equatorial; C7 on C8 equatorial; O11 on C10 equatorial | 8.20
- 4: H18-O1-C2-C3 -164°; O1-C2-C3-C4 -58°; N9-C10-O11-C12 172°; C10-O11-C12-F13 76° | 9.33
- 5: H18-O1-C2-C3 53°; O1-C2-C3-C4 175°; N9-C10-O11-C12 141°; C10-O11-C12-F13 176°; hydrogen bond O1-H···O16 2.09 Å; hydrogen bond N9-H···O1 2.28 Å | 12.27

**OC[C@]12CCCC[C@@H]1N[C@@H](OC(F)(F)F)OC2**

- 1: H18-O1-C2-C3 -164°; O1-C2-C3-C4 -55°; N9-C10-O11-C12 -175°; C10-O11-C12-F13 -79°; C2 on C3 axial; C17 on C3 equatorial; N9 on C8 equatorial; C2 on C3 axial; C4 on C3 equatorial; C7 on C8 equatorial; O11 on C10 axial | 0.00
- 2: H18-O1-C2-C3 77°; O1-C2-C3-C4 -58°; N9-C10-O11-C12 -175°; C10-O11-C12-F13 162°; C2 on C3 axial; C17 on C3 equatorial; N9 on C8 equatorial; C2 on C3 axial; C4 on C3 equatorial; C7 on C8 equatorial; O11 on C10 axial | 3.59
- 3: H18-O1-C2-C3 170°; O1-C2-C3-C4 59°; N9-C10-O11-C12 -176°; C10-O11-C12-F13 42°; C2 on C3 axial; C17 on C3 equatorial; N9 on C8 equatorial; C2 on C3 axial; C4 on C3 equatorial; C7 on C8 equatorial; O11 on C10 axial | 10.97
- 4: H18-O1-C2-C3 -167°; O1-C2-C3-C4 -60°; N9-C10-O11-C12 -175°; C10-O11-C12-F13 43° | 23.10